Electron affinities of radicals (calculated, gas phase, 298.15 K, machine-learned potential, ±0.6 kcal/mol)

| radical | anion | electron affinity (kcal/mol) |
| --- | --- | --- |
| CSCOc1cccc([N]C(C)=O)c1 | CSCOc1cccc([N-]C(C)=O)c1 | 63.6 |
| [CH2]C(=O)Nc1cccc(OCSC)c1 | [CH2-]C(=O)Nc1cccc(OCSC)c1 | 45.9 |